## Reaction enthalpies from bond strengths (computed, gas phase, 298.15 K, bond dissociation enthalpies in kJ/mol, ±2 kJ/mol)

C=CC=CC(=O)C(N)=O + hydrogen, [H][H] -> ethylene, C=C + C=CC(=O)C(N)=O: ΔH 0.4 kJ/mol
  broken: C-C in C=CC=CC(=O)C(N)=O 491.5, H-H in hydrogen, [H][H] 435.4
  formed: C-H in ethylene, C=C 462.1, C-H in C=CC(=O)C(N)=O 464.4

C=CC=CC(=O)C1CO1 + hydrogen peroxide, OO -> vinyl alcohol, C=CO + O=C(C=CO)C1CO1: ΔH -261.9 kJ/mol
  broken: C-C in C=CC=CC(=O)C1CO1 494.5, O-O in hydrogen peroxide, OO 209.5
  formed: C-O in vinyl alcohol, C=CO 458.8, C-O in O=C(C=CO)C1CO1 507.1

C=CC=CC(=O)C=C + chloromethane, CCl -> C=CC(=O)C=CC + vinyl chloride, C=CCl: ΔH 13.8 kJ/mol
  broken: C-C in C=CC=CC(=O)C=C 486.1, C-Cl in chloromethane, CCl 349.7
  formed: C-C in C=CC(=O)C=CC 426.0, C-Cl in vinyl chloride, C=CCl 396.0